# Geometry and vibrations (computed, gas phase, Å, at the energy minimum)

## CC(=O)OCNC(=O)NCC#N, C6H9N3O3

21
C6H9N3O3
O 0.4850 1.7492 -1.2794
H -0.0731 -2.0069 3.0000
H 1.6254 0.3389 -0.2714
C 0.0299 0.2277 1.8297
H 0.0553 -1.0038 0.2101
N 0.1626 -0.9897 1.2176
H 0.3132 2.1818 1.5835
C -0.9877 1.3891 -3.0696
H -0.2984 1.9377 -3.7063
O -0.3606 0.3679 2.9733
O -0.3214 -0.3336 -1.5346
H -1.7367 2.0917 -2.7089
H -1.4676 0.5898 -3.6220
N 0.3966 1.3235 1.0676
N 0.7275 -4.3432 1.0299
H -1.4219 -2.2268 1.8983
C 0.2686 -3.3656 1.4406
H 1.9929 2.0624 -0.0153
C -0.2572 0.8181 -1.8961
C 1.2030 1.3236 -0.0993
C -0.3354 -2.1317 1.9524

Vibrational wavenumbers, cm⁻¹: 19, 48, 64, 68, 84, 118, 146, 204, 217, 275, 340, 350, 361, 473, 499, 542, 600, 621, 638, 691, 729, 771, 856, 925, 972, 980, 1035, 1047, 1076, 1085, 1183, 1205, 1262, 1268, 1330, 1350, 1392, 1414, 1444, 1479, 1487, 1491, 1501, 1520, 1594, 1771, 1785, 2305, 3048, 3068, 3110, 3128, 3145, 3174, 3186, 3496, 3642
Zero-point energy: 428.3 kJ/mol
Entropy at 298.15 K (vibrations below 60 cm^-1 counted as 60): 477.2 J/(mol K)
Rotational constants (GHz): 1.289, 0.558, 0.429

## CC(=O)N[C@@H](C)Oc1onnc1CS[C@H]1CCCc2ocnc2O1, C14H18N4O5S

42
C14H18N4O5S
H -0.8784 -3.3497 -2.5316
C -3.0599 1.0852 -0.0020
O 0.2148 3.6343 1.1881
N 1.1923 -2.3547 0.9686
H 3.5417 1.4998 -0.3720
H -1.3350 0.1650 4.3345
O -2.9371 2.5809 1.8602
H 0.2988 0.7770 4.6533
C 0.3388 -1.7695 -3.3440
H -0.3607 0.2543 -3.4681
N -1.3532 0.9586 1.7149
H -1.3709 -0.7749 -2.4663
H 2.0544 -4.2604 1.3636
H -0.1528 1.0089 -1.2587
O 0.0821 -0.6966 -0.2810
C 0.3194 0.0533 -1.4820
H 2.4913 0.4529 0.5888
C 1.5592 -3.5654 0.7102
C 1.6378 2.3209 0.1424
H -2.7795 1.7543 -0.8156
H -2.7116 0.0803 -0.2325
C 0.1753 -3.0560 -2.5375
S 2.0726 0.3524 -1.7780
H 0.7255 -3.8655 -3.0165
C -0.3715 0.3963 3.8864
C -0.3338 -0.5444 -2.7257
N 0.6115 4.2213 -0.0831
C -2.4671 1.6260 1.2760
O 0.7870 1.7159 2.3298
C -0.5652 1.4264 2.8048
H 0.0552 -0.5108 3.4595
H -4.1426 1.0957 0.0809
H -1.0223 2.3448 3.1656
O 1.2848 -3.9875 -0.5391
N 1.4249 3.4379 -0.6271
H -0.9946 0.1822 1.1773
C 0.6182 -1.9377 -0.2132
C 0.8750 2.4864 1.2579
H -0.0962 -1.9307 -4.3306
C 0.6607 -2.9209 -1.1424
C 2.5109 1.1819 -0.2200
H 1.4000 -1.5685 -3.4959

Vibrational wavenumbers, cm⁻¹: 18, 24, 38, 45, 50, 55, 67, 77, 86, 95, 115, 133, 168, 202, 211, 227, 242, 264, 272, 276, 299, 320, 353, 369, 418, 424, 445, 465, 476, 482, 526, 580, 589, 604, 629, 634, 650, 663, 674, 689, 693, 723, 746, 761, 806, 811, 827, 840, 872, 894, 897, 917, 929, 951, 978, 985, 996, 1020, 1044, 1058, 1068, 1089, 1116, 1127, 1158, 1159, 1174, 1188, 1203, 1212, 1227, 1253, 1277, 1284, 1289, 1303, 1315, 1319, 1352, 1357, 1385, 1389, 1395, 1406, 1408, 1426, 1432, 1438, 1440, 1472, 1473, 1480, 1489, 1496, 1496, 1498, 1504, 1552, 1571, 1681, 1696, 1768, 3022, 3032, 3050, 3051, 3052, 3065, 3086, 3091, 3094, 3101, 3121, 3121, 3127, 3142, 3149, 3158, 3286, 3558
Zero-point energy: 863.6 kJ/mol
Entropy at 298.15 K (vibrations below 60 cm^-1 counted as 60): 669.1 J/(mol K)
Rotational constants (GHz): 0.331, 0.178, 0.160

## [N-]=[N+]=CCCC(=O)O, C4H6N2O2

14
C4H6N2O2
C -0.8937 -0.4631 -0.0608
H -0.6254 -1.9232 2.7545
H -1.5914 -1.1694 -0.5162
C 1.0658 1.0641 -0.5289
N 0.9152 2.3095 -0.8519
N 0.7740 3.4009 -1.1560
O 0.9266 -1.4676 1.1612
H -0.4071 0.4574 -1.9327
H 1.8604 0.8441 0.1623
C 0.1246 0.0352 -1.0804
H -1.4930 0.3554 0.3378
C -0.2377 -1.1705 1.0915
H 0.7024 -0.8126 -1.4476
O -1.1208 -1.4601 2.0673

Vibrational wavenumbers, cm⁻¹: 31, 66, 94, 193, 268, 320, 435, 512, 531, 539, 569, 626, 660, 809, 859, 987, 1016, 1100, 1169, 1193, 1217, 1263, 1320, 1369, 1423, 1443, 1464, 1476, 1815, 2121, 3052, 3059, 3100, 3112, 3250, 3770
Zero-point energy: 276.5 kJ/mol
Entropy at 298.15 K (vibrations below 60 cm^-1 counted as 60): 380.7 J/(mol K)
Rotational constants (GHz): 5.175, 0.952, 0.931

## C1C[C@@H]2[C@@H]3CNCN[C@@H]3CCN[C@@H]2C1, C11H21N3

35
C11H21N3
H 0.8544 3.1910 -2.7417
C -2.3930 -1.3918 1.7847
C -1.6534 -2.0723 0.6382
H 2.2874 -1.3303 0.9719
H -2.3419 0.6939 1.2132
H 0.1493 -2.1429 1.7670
H -1.0733 2.7860 -1.5318
H 0.6712 -2.8845 -0.4229
H -3.4721 -1.3616 1.6442
N 0.6491 -1.8865 -0.2662
H -1.9141 0.6969 -0.9378
C 2.0117 -1.3853 -0.0911
H 1.8897 -0.1646 -1.8088
C 0.7575 2.2459 -2.2111
C -0.2174 -1.6207 0.8665
H 0.3979 0.0733 2.0487
N 1.6158 2.3026 -1.0303
C -0.0532 0.9210 0.1693
H 1.1329 1.4610 -2.8670
H -2.1976 -1.9297 2.7141
H -1.7560 0.4234 2.8397
C -1.7627 0.0080 1.8333
C -0.8468 0.8055 -1.1348
H -0.5287 -0.0789 -1.6873
N -0.6565 1.9812 -1.9867
H 1.3926 3.1429 -0.5102
C -0.3274 -0.1274 1.2555
H 2.6999 -2.0915 -0.5566
H 1.9377 1.3804 0.7981
H -0.3737 1.8702 0.6251
H 3.2484 0.2349 -0.7781
C 2.1911 -0.0375 -0.7691
H -1.7585 -3.1579 0.6342
H -1.9992 -1.6935 -0.3259
C 1.4390 1.1387 -0.1462

Vibrational wavenumbers, cm⁻¹: 69, 127, 153, 183, 203, 235, 271, 285, 304, 354, 381, 427, 434, 476, 523, 555, 560, 612, 633, 665, 765, 781, 808, 816, 828, 848, 887, 906, 919, 931, 959, 983, 991, 998, 1025, 1039, 1046, 1061, 1078, 1089, 1130, 1139, 1148, 1172, 1186, 1188, 1210, 1218, 1237, 1248, 1262, 1290, 1295, 1309, 1318, 1329, 1334, 1346, 1349, 1356, 1361, 1367, 1387, 1390, 1392, 1414, 1422, 1427, 1480, 1484, 1487, 1493, 1497, 1498, 1503, 1506, 1515, 1518, 2903, 2948, 2960, 3011, 3025, 3044, 3044, 3045, 3047, 3052, 3064, 3075, 3093, 3096, 3098, 3103, 3110, 3117, 3493, 3502, 3535
Zero-point energy: 854.0 kJ/mol
Entropy at 298.15 K (vibrations below 60 cm^-1 counted as 60): 437.8 J/(mol K)
Rotational constants (GHz): 1.134, 0.577, 0.466

## C1C[C@@H]2[C@@H]3CNCN[C@H]3CCN[C@H]2C1, C11H21N3

35
C11H21N3
H -3.8847 -0.0756 -1.7189
N -1.3850 -0.6304 1.9632
H 4.3550 0.1039 -1.0133
H -1.8823 0.2131 2.2259
H 0.6323 1.3628 2.0859
H -3.5389 -1.0551 0.8349
H -2.9026 -1.9224 -0.5488
H 0.5909 0.5630 -2.6573
C -1.7927 0.5600 -1.5014
C -2.8490 -0.9801 -0.0036
N 2.5453 0.2945 -2.0142
C -3.1631 0.1866 -0.9470
H -0.7896 -1.6186 0.2608
H -1.2110 1.3489 0.3726
H -1.4788 -0.1927 -2.2287
C 3.3143 -0.1820 -0.8747
C -0.9066 0.5025 -0.2557
H 1.8685 0.2637 2.6907
H -0.2152 -0.4425 3.6454
H 3.2589 -1.2730 -0.8782
C -0.0670 -0.6333 2.5819
H 0.9114 -0.9828 -1.8861
H -3.5718 1.0309 -0.3877
C 1.4484 -0.0198 0.6266
H 0.8504 1.7029 -0.4663
H 0.3320 -1.6485 2.5000
H 1.3613 -1.1077 0.5132
H 3.0347 1.2561 0.5371
C 0.6073 0.6316 -0.4809
C 1.1110 0.0926 -1.8242
C 0.9941 0.3305 2.0393
C -1.4063 -0.7516 0.5101
N 2.8751 0.2579 0.4429
H -1.7691 1.5313 -1.9971
H 2.7231 1.2832 -2.1467

Vibrational wavenumbers, cm⁻¹: 60, 94, 133, 162, 219, 242, 272, 296, 318, 360, 376, 403, 418, 436, 499, 509, 553, 604, 617, 722, 733, 767, 796, 817, 840, 866, 892, 904, 922, 934, 964, 971, 988, 1016, 1026, 1033, 1066, 1081, 1089, 1100, 1118, 1137, 1151, 1171, 1175, 1183, 1192, 1218, 1229, 1252, 1263, 1276, 1288, 1309, 1320, 1324, 1335, 1344, 1350, 1353, 1364, 1370, 1380, 1388, 1395, 1400, 1402, 1413, 1478, 1482, 1484, 1491, 1493, 1496, 1499, 1504, 1508, 1516, 2967, 2988, 2993, 3012, 3014, 3022, 3034, 3039, 3039, 3040, 3060, 3071, 3082, 3088, 3095, 3099, 3113, 3114, 3481, 3494, 3505
Zero-point energy: 852.3 kJ/mol
Entropy at 298.15 K (vibrations below 60 cm^-1 counted as 60): 444.7 J/(mol K)
Rotational constants (GHz): 1.083, 0.564, 0.405

## N#Cc1ccncc1B(O)O, C6H5BN2O2

16
C6H5BN2O2
O -1.7112 -1.6561 -0.9745
N -3.1709 0.7915 0.5366
C 1.4332 1.8663 1.1110
H 1.9455 2.6843 1.5999
N 2.2075 0.9429 0.5377
B -0.3652 -1.4970 -0.9054
H -0.5384 2.5877 1.5820
C 0.2012 -0.2435 -0.1512
O 0.5552 -2.3474 -1.4438
C -0.5776 0.7476 0.4649
H -2.0262 -2.4300 -1.4420
C -2.0168 0.7270 0.4766
C 0.0470 1.8167 1.1040
H 2.2329 -0.8087 -0.5282
H 0.1959 -3.1097 -1.8983
C 1.5881 -0.0714 -0.0690

Vibrational wavenumbers, cm⁻¹: 22, 111, 141, 165, 187, 322, 370, 383, 385, 433, 487, 549, 552, 583, 611, 669, 728, 779, 812, 858, 940, 972, 1003, 1009, 1064, 1137, 1178, 1234, 1242, 1303, 1386, 1412, 1454, 1520, 1591, 1627, 2283, 3183, 3193, 3215, 3879, 3883
Zero-point energy: 292.2 kJ/mol
Entropy at 298.15 K (vibrations below 60 cm^-1 counted as 60): 402.5 J/(mol K)
Rotational constants (GHz): 1.440, 1.139, 0.636